**Bond dissociation enthalpies, computed (gas phase, 298.15 K, machine-learned potential, ±0.5 kcal/mol)**

**CC(=O)Oc1nccc(O)n1**

bond  radicals formed                              bond dissociation enthalpy (kcal/mol)
C-O   acetyl radical, C[C]=O + [O]c1nccc(O)n1      85.5
C-C   methyl radical, [CH3] + O=[C]Oc1nccc(O)n1    92.9
C-H   [CH2]C(=O)Oc1nccc(O)n1 + hydrogen atom, [H]  98.8
C-O   CC([O])=O + Oc1ccn[c]n1                      101.1
O-H   CC(=O)Oc1nccc([O])n1 + hydrogen atom, [H]    103.7
C-H   CC(=O)Oc1n[c]cc(O)n1 + hydrogen atom, [H]    108.9
C-O   CC(=O)Oc1n[c]ccn1 + hydroxyl radical, [OH]   117.0
C-H   CC(=O)Oc1nc[c]c(O)n1 + hydrogen atom, [H]    117.2

**CC(=O)Oc1ncccn1**

bond  radicals formed                           bond dissociation enthalpy (kcal/mol)
C-O   acetyl radical, C[C]=O + [O]c1ncccn1      86.9
C-C   methyl radical, [CH3] + O=[C]Oc1ncccn1    93.2
C-H   [CH2]C(=O)Oc1ncccn1 + hydrogen atom, [H]  98.8
C-O   CC([O])=O + [c]1ncccn1                    101.0
C-H   CC(=O)Oc1n[c]ccn1 + hydrogen atom, [H]    107.6
C-H   CC(=O)Oc1nc[c]cn1 + hydrogen atom, [H]    115.6

**CC(=O)c1ccnc(-c2ccc(Cl)cc2)n1**

bond  radicals formed                                         bond dissociation enthalpy (kcal/mol)
C-C   methyl radical, [CH3] + O=[C]c1ccnc(-c2ccc(Cl)cc2)n1    89.5
C-C   acetyl radical, C[C]=O + Clc1ccc(-c2n[c]ccn2)cc1        91.9
C-H   [CH2]C(=O)c1ccnc(-c2ccc(Cl)cc2)n1 + hydrogen atom, [H]  95.6
C-Cl  CC(=O)c1ccnc(-c2cc[c]cc2)n1 + chlorine atom, [Cl]       97.2
C-H   CC(=O)c1c[c]nc(-c2ccc(Cl)cc2)n1 + hydrogen atom, [H]    106.8
C-H   CC(=O)c1ccnc(-c2[c]cc(Cl)cc2)n1 + hydrogen atom, [H]    113.9
C-H   CC(=O)c1ccnc(-c2c[c]c(Cl)cc2)n1 + hydrogen atom, [H]    114.5
C-H   CC(=O)c1[c]cnc(-c2ccc(Cl)cc2)n1 + hydrogen atom, [H]    116.8
C-C   CC(=O)c1ccn[c]n1 + Clc1cc[c]cc1                         118.9